# Reaction energies (computed, gas phase, 298.15 K, ±0.5 to 1 kcal/mol)

reaction: reaction enthalpy (kcal/mol)
C=CC=CC(=O)NC(C)=O + ethylene (C=C) -> CC(=O)NC(=O)C1C=CCCC1: -38.1
C=CC=CC(=O)NC(C)=O + hydrogen bromide (Br) -> CC(=O)NC(=O)C=CC(C)Br: -14.0
C=CC=CC(=O)NC(C)=O + bromine (BrBr) -> CC(=O)NC(=O)C=CC(Br)CBr: -23.6
C=CC=CC(=O)NC(C)=O + water (O) -> CC(=O)NC(=O)C=CC(C)O: -5.9
CC(=O)C1COC(=O)C1 + water (O) -> CC(O)(O)C1COC(=O)C1: -6.7
CC(=O)C1COC(=O)C1 + hydrogen cyanide (C#N) -> CC(O)(C#N)C1COC(=O)C1: -11.3
CC(=O)C1COC(=O)C1 + hydroxylamine (NO) -> CC(=NO)C1COC(=O)C1 + water (O): -11.6
CC(=O)C1COC(=O)C1 + chlorine (ClCl) -> CC(=O)C1(Cl)COC(=O)C1 + hydrogen chloride (Cl): -28.3
COC1CCC(C(N)=O)CC1 + methane (C) -> COC1CCC(C)CC1 + formamide (NC=O): 7.9
COC1CCC(C(N)=O)CC1 + water (O) -> COC1CCC(C(=O)O)CC1 + ammonia (N): 0.7
COC1CCC(C(N)=O)CC1 + chlorine (ClCl) -> COC1CCC(Cl)(C(N)=O)CC1 + hydrogen chloride (Cl): -32.3
COC1CCC(C(N)=O)CC1 + chlorine (ClCl) -> NC(=O)C1CCC(OCCl)CC1 + hydrogen chloride (Cl): -32.7
C=CC1CCCC1NC(C)=O + 1,3-butadiene (C=CC=C) -> CC(=O)NC1CCCC1C1CC=CCC1: -38.8
C=CC1CCCC1NC(C)=O + hydrogen bromide (Br) -> CC(=O)NC1CCCC1CCBr: -18.0
C=CC1CCCC1NC(C)=O + chlorine (ClCl) -> C=CC1C(Cl)CCC1NC(C)=O + hydrogen chloride (Cl): -30.6
C=CC1CCCC1NC(C)=O + hydrogen chloride (Cl) -> CC(=O)NC1CCCC1CCCl: -15.6
CC(=O)OCC(=O)Nc1cccc(N)c1 + water (O) -> CC(=O)OCC(=O)O + Nc1cccc(N)c1: 4.2
CC(=O)OCC(=O)Nc1cccc(N)c1 + methane (C) -> ethyl acetate (CCOC(C)=O) + Nc1cccc(NC=O)c1: 6.7
CC(=O)OCC(=O)Nc1cccc(N)c1 + nitric acid (O[N+](=O)[O-]) -> CC(=O)OCC(=O)Nc1ccc([N+](=O)[O-])c(N)c1 + water (O): -33.5
CC(=O)OCC(=O)Nc1cccc(N)c1 + chlorine (ClCl) -> CC(=O)OCC(=O)Nc1cc(N)cc(Cl)c1 + hydrogen chloride (Cl): -29.4
CC(=O)CNCN + water (O) -> CC(O)(O)CNCN: -7.5
CC(=O)CNCN + hydroxylamine (NO) -> CC(CNCN)=NO + water (O): -9.5
CC(=O)CNCN + chlorine (ClCl) -> CC(=O)CNC(N)Cl + hydrogen chloride (Cl): -35.9
CC(=O)CNCN + methanol (CO) -> COC(C)(O)CNCN: -11.3
CC(=O)CC=CC(O)Oc1ccccc1 + hydrogen ([H][H]) -> CC(O)CC=CC(O)Oc1ccccc1: -12.6
CC(=O)CC=CC(O)Oc1ccccc1 + methane (C) -> acetone (CC(C)=O) + CC=CC(O)Oc1ccccc1: 3.0
CC(=O)CC=CC(O)Oc1ccccc1 + chlorine (ClCl) -> CC(=O)CC=CC(O)(Cl)Oc1ccccc1 + hydrogen chloride (Cl): -29.7
CC(=O)CC=CC(O)Oc1ccccc1 + bromine (BrBr) -> CC(=O)CC(Br)C(Br)C(O)Oc1ccccc1: -30.1
CS(=O)(=O)c1cccc(Cc2ccccc2)c1 + chlorine (ClCl) -> CS(=O)(=O)c1cc(Cc2ccccc2)ccc1Cl + hydrogen chloride (Cl): -25.5
CS(=O)(=O)c1cccc(Cc2ccccc2)c1 + chlorine (ClCl) -> CS(=O)(=O)c1cccc(Cc2cccc(Cl)c2)c1 + hydrogen chloride (Cl): -29.4
CS(=O)(=O)c1cccc(Cc2ccccc2)c1 + methane (C) -> Cc1cccc(S(C)(=O)=O)c1 + toluene (Cc1ccccc1): 2.8
CS(=O)(=O)c1cccc(Cc2ccccc2)c1 + nitric acid (O[N+](=O)[O-]) -> CS(=O)(=O)c1ccc([N+](=O)[O-])c(Cc2ccccc2)c1 + water (O): -26.3
Cc1ccc2cccc(C3CC3)c2c1 + hydrogen ([H][H]) -> CCCc1cccc2ccc(C)cc12: -35.8
Cc1ccc2cccc(C3CC3)c2c1 + chlorine (ClCl) -> Cc1cc2c(C3CC3)cccc2cc1Cl + hydrogen chloride (Cl): -30.1
Cc1ccc2cccc(C3CC3)c2c1 + chlorine (ClCl) -> Cc1ccc2cccc(C3CC3Cl)c2c1 + hydrogen chloride (Cl): -29.3
Cc1ccc2cccc(C3CC3)c2c1 + chlorine (ClCl) -> Cc1ccc2cccc(C3(Cl)CC3)c2c1 + hydrogen chloride (Cl): -29.3
C[Si](C)(C)C1C=C1C(F)F + chlorine (ClCl) -> C[Si](C)(CCl)C1C=C1C(F)F + hydrogen chloride (Cl): -25.5
C[Si](C)(C)C1C=C1C(F)F + water (O) -> C[Si](C)(C)C1C(O)C1C(F)F: -39.7
C[Si](C)(C)C1C=C1C(F)F + hydrogen bromide (Br) -> C[Si](C)(C)C1C(Br)C1C(F)F: -45.2
C[Si](C)(C)C1C=C1C(F)F + methane (C) -> CC1=CC1[Si](C)(C)C + FCF: 3.1
CC(=O)C1CCN(S(C)(=O)=O)C(=O)C1 + chlorine (ClCl) -> CC(=O)C1CCN(S(=O)(=O)CCl)C(=O)C1 + hydrogen chloride (Cl): -24.1
CC(=O)C1CCN(S(C)(=O)=O)C(=O)C1 + methane (C) -> CC1CCN(S(C)(=O)=O)C(=O)C1 + acetaldehyde (CC=O): 7.4
CC(=O)C1CCN(S(C)(=O)=O)C(=O)C1 + methylamine (CN) -> CN=C(C)C1CCN(S(C)(=O)=O)C(=O)C1 + water (O): -1.4
CC(=O)C1CCN(S(C)(=O)=O)C(=O)C1 + hydroxylamine (NO) -> CC(=NO)C1CCN(S(C)(=O)=O)C(=O)C1 + water (O): -12.5
NC(=O)CNC(=O)OCC(=O)O + chlorine (ClCl) -> NC(=O)CNC(=O)OC(Cl)C(=O)O + hydrogen chloride (Cl): -24.9
NC(=O)CNC(=O)OCC(=O)O + water (O) -> ammonia (N) + O=C(O)CNC(=O)OCC(=O)O: 2.5
NC(=O)CNC(=O)OCC(=O)O + methylamine (CN) -> CNC(=O)COC(=O)NCC(N)=O + water (O): -7.9
NC(=O)CNC(=O)OCC(=O)O + water (O) -> NCC(N)=O + O=C(O)COC(=O)O: 8.8